**Bonds broken and formed (calculated, isolated molecules, 298.15 K, bond dissociation enthalpies in kJ/mol, machine-learned potential, ±2 kJ/mol)**

CC(=O)OCC(O)CF + BrBr -> OC(CF)CBr + CC(=O)OBr; broken C-O in CC(=O)OCC(O)CF 374, Br-Br in BrBr 192; formed C-Br in OC(CF)CBr 298, O-Br in CC(=O)OBr 178; ΔH 566 - 476 = 90 kJ/mol

CC(=O)N(C)CO + Cl -> CCl + CN(C=O)CO; broken C-C in CC(=O)N(C)CO 367, Cl-H in Cl 431; formed C-Cl in CCl 350, C-H in CN(C=O)CO 398; ΔH 798 - 748 = 50 kJ/mol

COc1c[nH]c(N)n1 + S -> Nc1nc(S)c[nH]1 + CO; broken C-O in COc1c[nH]c(N)n1 445, S-H in S 380; formed C-S in Nc1nc(S)c[nH]1 389, O-H in CO 438; ΔH 825 - 827 = -2 kJ/mol

CCC(C)(C)CCl + Cl -> CCl + CC(C)(C)CCl; broken C-C in CCC(C)(C)CCl 374, Cl-H in Cl 431; formed C-Cl in CCl 350, C-H in CC(C)(C)CCl 428; ΔH 805 - 778 = 27 kJ/mol